## Bonds broken and formed (calculated, isolated molecules, 298.15 K, bond dissociation enthalpies in kJ/mol, ±1.9 kJ/mol)

COCCC(=N)O + hydrogen chloride, Cl → COCCCl + N=CO
Broken: C-C in COCCC(=N)O 402.8, Cl-H in hydrogen chloride, Cl 431.1
Formed: C-Cl in COCCCl 354.7, C-H in N=CO 427.9
ΔH = 833.9 - 782.6 = 51.3 kJ/mol